A distorted molecule, calculated positions (Å), displacements from the relaxed shape (Å), forces (kcal/mol/Å, ±0.2) and work on the way back, half of force times distance (kcal/mol). Atoms in the order of the SMILES, hydrogens last

COCC[C@@H](CO)N(C)C

Positions:
C1 2.665 0.814 -2.173
O2 1.887 1.204 -0.930
C3 1.845 -0.153 -0.233
C4 0.897 0.305 1.070
C5 -0.578 0.400 0.877
C6 -0.803 1.497 -0.134
O7 -0.270 2.532 0.101
N8 -1.221 -0.974 0.357
C9 -2.611 -1.001 -0.142
C10 -0.937 -2.130 1.125
H11 2.805 1.737 -2.561
H12 2.113 0.274 -2.707
H13 3.810 0.340 -2.060
H14 2.694 -0.413 -0.068
H15 1.252 -0.734 -0.736
H16 1.140 1.173 1.535
H17 1.074 -0.577 1.743
H18 -1.067 0.486 1.735
H19 -2.017 1.518 0.122
H20 -0.927 0.847 -1.039
H21 0.742 2.464 -0.222
H22 -3.074 -1.847 -0.274
H23 -3.199 -0.574 0.735
H24 -2.641 -0.132 -0.939
H25 -1.444 -2.994 0.862
H26 -1.421 -1.828 2.372
H27 0.078 -2.412 1.473

Displacements:
C1 0.097 -0.048 -0.036
O2 0.006 0.114 -0.002
C3 0.140 -0.041 -0.045
C4 0.015 0.117 0.021
C5 0.048 0.119 0.066
C6 0.165 0.087 0.039
O7 -0.015 -0.068 0.015
N8 -0.050 0.016 0.038
C9 -0.015 -0.115 -0.180
C10 0.024 -0.060 -0.147
H11 0.122 -0.084 0.073
H12 0.105 0.092 0.077
H13 0.254 -0.093 -0.113
H14 0.004 0.088 -0.159
H15 0.051 0.123 0.077
H16 -0.084 0.043 0.058
H17 -0.013 -0.002 -0.055
H18 0.023 -0.045 -0.048
H19 0.004 -0.151 0.213
H20 -0.145 -0.205 0.152
H21 0.108 0.011 0.035
H22 -0.102 0.021 -0.029
H23 -0.029 -0.038 -0.175
H24 0.140 0.077 -0.149
H25 0.027 -0.032 -0.050
H26 -0.070 0.001 0.100
H27 -0.017 -0.101 0.110

Forces:
C1 125.6 73.2 146.8
O2 59.7 -88.5 -33.5
C3 -237.3 242.6 63.2
C4 32.8 -146.3 -21.3
C5 26.6 -95.1 -104.8
C6 -270.8 -282.6 -8.6
O7 211.7 244.8 -1.4
N8 48.0 -7.2 -42.8
C9 59.2 210.1 54.8
C10 -4.7 64.0 128.3
H11 14.5 60.7 -42.7
H12 -100.4 -107.2 -99.6
H13 -73.3 22.8 9.8
H14 227.3 -72.0 54.4
H15 -66.5 -81.3 -72.3
H16 36.7 56.2 27.8
H17 0.0 25.0 2.8
H18 -40.6 26.0 95.2
H19 47.5 25.7 -24.0
H20 30.2 36.0 -18.5
H21 -66.9 7.6 21.0
H22 -34.3 -113.1 -37.8
H23 -1.3 -2.0 -17.6
H24 -13.4 -55.8 24.7
H25 -24.4 -31.7 -20.3
H26 19.8 -27.0 -59.9
H27 -5.8 15.0 -24.1

Work:
C1 -1.7
O2 4.8
C3 23.0
C4 8.5
C5 8.5
C6 34.8
O7 9.9
N8 2.1
C9 17.5
C10 11.4
H11 3.2
H12 14.0
H13 10.9
H14 7.0
H15 9.5
H16 -0.5
H17 0.1
H18 3.3
H19 4.4
H20 7.3
H21 3.2
H22 -1.1
H23 -1.6
H24 4.9
H25 -0.7
H26 3.7
H27 2.0

Sum of the work: 188.6 kcal/mol. Energy above the relaxed shape: 184.9 kcal/mol